Reaction enthalpies from bond strengths, computed (isolated molecules, 298.15 K, bond dissociation enthalpies in kcal/mol, ±0.7 kcal/mol)

CNc1ccc(C)c(COCCCc2ccnnc2)c1 + ClCl → CNc1ccc(C)c(C(Cl)OCCCc2ccnnc2)c1 + Cl; broken C-H in CNc1ccc(C)c(COCCCc2ccnnc2)c1 87.1, Cl-Cl in ClCl 57.8; formed C-Cl in CNc1ccc(C)c(C(Cl)OCCCc2ccnnc2)c1 71.0, H-Cl in Cl 103.0; ΔH 144.9 - 174.0 = -29.1 kcal/mol